(ZnSe)24 clusters by shape (from a machine-learned potential, ±1.7 kJ/mol), calculated:

| shape | neighbours per atom | length × width × height (Å) | energy above the lowest of the shapes tried (kJ/mol) |
| --- | --- | --- | --- |
| stack of 8 rings of 6 atoms | 3.8 | 18.1 × 5.4 × 4.7 | 450 |
| irregular | 3.4 | 10.2 × 9.8 × 7.1 | 0 |
| hollow cage | 3.0 | 15.6 × 8.1 × 6.9 | 215 |

Lowest (Å):
Zn (0.69, -0.15, 1.03); Se (-1.09, 0.45, 2.52); Zn (-0.25, 0.80, 4.76); Se (0.02, -0.81, 6.80); Se (0.56, 1.46, -0.79); Zn (-0.40, 2.37, 1.24); Se (-1.16, 2.71, 6.10); Zn (0.37, 1.49, 7.47); Zn (0.78, 5.82, 0.07); Se (-0.55, 4.66, 1.75); Zn (-0.25, 4.90, 5.89); Se (0.39, 6.08, 8.22); Se (0.27, 8.18, 0.41); Zn (0.05, 7.31, 2.70); Se (-1.17, 6.94, 4.72); Zn (0.43, 7.66, 6.27); Se (2.58, -1.58, 1.19); Zn (3.43, 0.18, 2.65); Se (2.28, 0.77, 4.67); Zn (2.37, -0.79, 6.55); Zn (2.62, 2.75, -0.61); Se (2.94, 2.75, 2.04); Zn (3.48, 2.88, 4.53); Se (2.22, 2.20, 8.81); Se (2.52, 5.04, -1.34); Zn (1.58, 4.56, 2.93); Se (2.25, 4.78, 5.40); Zn (2.26, 4.42, 7.99); Zn (2.64, 8.17, 0.73); Se (2.51, 6.83, 2.79); Zn (3.46, 7.38, 4.93); Se (2.41, 8.96, 6.40); Zn (3.67, -0.14, -0.24); Se (5.85, 0.37, 2.66); Zn (5.37, 0.42, 4.97); Se (4.73, -0.73, 7.00); Se (4.80, 1.65, -1.02); Zn (5.35, 2.45, 1.34); Se (5.50, 2.82, 5.92); Zn (4.06, 1.58, 7.46); Zn (4.50, 5.73, -0.20); Se (6.25, 4.65, 1.02); Zn (5.11, 5.24, 6.23); Se (4.37, 5.64, 8.48); Se (4.96, 8.05, 0.42); Zn (5.44, 6.49, 2.39); Se (5.81, 6.96, 4.73); Zn (2.65, 7.17, 7.95)